## Conformers (computed, gas phase, atoms numbered as in the SMILES, hydrogens last, from a machine-learned potential, ±0.004 eV)

### C=CN(c1nnns1)[C@@](C)(CN)CC(C)C

conformer  shape                                                                                            relative energy (eV)
1          C1-C2-N3-C4 -60°; C2-N3-C4-N5 -172°; C2-N3-C9-C10 -9°; N3-C9-C11-N12 -48°; C9-C11-N12-H25 -159°  0.000
2          C1-C2-N3-C4 -51°; C2-N3-C4-N5 -179°; C2-N3-C9-C10 5°; N3-C9-C11-N12 -46°; C9-C11-N12-H25 -160°   0.001
3          C1-C2-N3-C4 -53°; C2-N3-C4-N5 -170°; C2-N3-C9-C10 -8°; N3-C9-C11-N12 -48°; C9-C11-N12-H25 -158°  0.015
4          C1-C2-N3-C4 -11°; C2-N3-C4-N5 135°; C2-N3-C9-C10 162°; N3-C9-C11-N12 63°; C9-C11-N12-H25 163°    0.064
5          C1-C2-N3-C4 111°; C2-N3-C4-N5 178°; C2-N3-C9-C10 8°; N3-C9-C11-N12 -50°; C9-C11-N12-H25 -159°    0.065

### C=CN(c1snnc1CCO)[C@@H](Cl)[C@@H](O)c1csnc1S(C)(=O)=O

conformer  shape                                                                                                                                                              relative energy (eV)
1          C1-C2-N3-C4 2°; C2-N3-C4-S5 -109°; N7-C8-C9-C10 -130°; C8-C9-C10-O11 60°; C9-C10-O11-H32 -93°; hydrogen bond O11-H···O15 1.92 Å; hydrogen bond O15-H···O24 1.83 Å  0.000
2          C1-C2-N3-C4 176°; C2-N3-C4-S5 -110°; N7-C8-C9-C10 -35°; C8-C9-C10-O11 70°; C9-C10-O11-H32 -58°; hydrogen bond O11-H···N7 2.09 Å                                    0.075
3          C1-C2-N3-C4 -146°; C2-N3-C4-S5 38°; N7-C8-C9-C10 68°; C8-C9-C10-O11 59°; C9-C10-O11-H32 -83°; hydrogen bond O15-H···O23 2.03 Å                                     0.108
4          C1-C2-N3-C4 7°; C2-N3-C4-S5 83°; N7-C8-C9-C10 -65°; C8-C9-C10-O11 -58°; C9-C10-O11-H32 -54°; hydrogen bond O15-H···O23 1.93 Å                                      0.200
5          C1-C2-N3-C4 157°; C2-N3-C4-S5 117°; N7-C8-C9-C10 79°; C8-C9-C10-O11 -68°; C9-C10-O11-H32 174°; hydrogen bond O15-H···O24 1.87 Å                                    0.272

### C=CN(c1snnc1CCO)[C@@H](Cl)[C@H](O)c1csnc1S(C)(=O)=O

conformer  shape                                                                                                                            relative energy (eV)
1          C1-C2-N3-C4 -2°; C2-N3-C4-S5 -94°; N7-C8-C9-C10 -75°; C8-C9-C10-O11 -66°; C9-C10-O11-H32 -69°; hydrogen bond O11-H···O23 2.01 Å  0.000
2          C1-C2-N3-C4 -16°; C2-N3-C4-S5 -68°; N7-C8-C9-C10 108°; C8-C9-C10-O11 73°; C9-C10-O11-H32 -82°; hydrogen bond O15-H···O11 1.82 Å  0.181
3          C1-C2-N3-C4 3°; C2-N3-C4-S5 98°; N7-C8-C9-C10 151°; C8-C9-C10-O11 -56°; C9-C10-O11-H32 165°; hydrogen bond O15-H···O11 1.87 Å    0.215
4          C1-C2-N3-C4 155°; C2-N3-C4-S5 -95°; N7-C8-C9-C10 -126°; C8-C9-C10-O11 174°; C9-C10-O11-H32 173°                                  0.280

### C=CN1[C@@H](C#N)CCC[C@H]1NC(C)=O

conformer  shape                                                           relative energy (eV)
1          C1-C2-N3-C4 5°; C9-C10-N11-C12 -140°; C10-N11-C12-C13 -172°     0.000
2          C1-C2-N3-C4 5°; C9-C10-N11-C12 -139°; C10-N11-C12-C13 -172°     0.001
3          C1-C2-N3-C4 4°; C9-C10-N11-C12 -84°; C10-N11-C12-C13 -177°      0.024
4          C1-C2-N3-C4 -153°; C9-C10-N11-C12 -110°; C10-N11-C12-C13 -177°  0.035

### C=CN1[C@@H](NC(C)=O)CCC[C@@H]1C#N

conformer  shape                                                   relative energy (eV)
1          C1-C2-N3-C4 145°; N3-C4-N5-C6 -109°; C4-N5-C6-C7 -176°  0.000
2          C1-C2-N3-C4 -146°; N3-C4-N5-C6 -73°; C4-N5-C6-C7 -10°   0.082
3          C1-C2-N3-C4 142°; N3-C4-N5-C6 67°; C4-N5-C6-C7 -178°    0.090
4          C1-C2-N3-C4 -12°; N3-C4-N5-C6 -153°; C4-N5-C6-C7 171°   0.138

### C=CN1[C@@H](C(=C)F)C[C@@H]2C[C@H](OCC)[C@@]3([C@H](O)Cl)CC[C@@]213

conformer  shape                                                                                                                                    relative energy (eV)
1          C1-C2-N3-C4 -10°; N3-C4-C5-C6 14°; C10-C11-O12-C13 159°; C11-O12-C13-C14 68°; C11-C15-C16-O17 43°; hydrogen bond O17-H···O12 1.70 Å      0.000
2          C1-C2-N3-C4 -11°; N3-C4-C5-C6 15°; C10-C11-O12-C13 178°; C11-O12-C13-C14 179°; C11-C15-C16-O17 -106°                                     0.024
3          C1-C2-N3-C4 -4°; N3-C4-C5-C6 -129°; C10-C11-O12-C13 68°; C11-O12-C13-C14 72°; C11-C15-C16-O17 42°; hydrogen bond O17-H···O12 1.68 Å      0.122
4          C1-C2-N3-C4 -158°; N3-C4-C5-C6 -108°; C10-C11-O12-C13 67°; C11-O12-C13-C14 -103°; C11-C15-C16-O17 44°; hydrogen bond O17-H···O12 1.66 Å  0.139
5          C1-C2-N3-C4 39°; N3-C4-C5-C6 -111°; C10-C11-O12-C13 180°; C11-O12-C13-C14 -179°; C11-C15-C16-O17 -105°                                   0.235